Calculated conformers (gas phase, atoms numbered as in the SMILES, hydrogens last, ±0.4 kJ/mol):

N/C=C/C(=O)COc1ccccc1

conformer: shape | ΔE (kJ/mol)
1: H14-N1-C2-C3 11°; C2-C3-C4-O5 -2°; C3-C4-C6-O7 -22°; C4-C6-O7-C8 -72°; C6-O7-C8-C9 2° | 0.00
2: H14-N1-C2-C3 -3°; C2-C3-C4-O5 -1°; C3-C4-C6-O7 -23°; C4-C6-O7-C8 -72°; C6-O7-C8-C9 2° | 0.23
3: H14-N1-C2-C3 -9°; C2-C3-C4-O5 -1°; C3-C4-C6-O7 -11°; C4-C6-O7-C8 -180°; C6-O7-C8-C9 -1° | 3.96
4: H14-N1-C2-C3 -13°; C2-C3-C4-O5 174°; C3-C4-C6-O7 -39°; C4-C6-O7-C8 -68°; C6-O7-C8-C9 1° | 4.58

NCC(=O)/C=C/Br

1: H8-N1-C2-C3 -59°; N1-C2-C3-O4 0°; C2-C3-C5-C6 -179° | 0.00
2: H8-N1-C2-C3 -57°; N1-C2-C3-O4 0°; C2-C3-C5-C6 0° | 1.62
3: H8-N1-C2-C3 -144°; N1-C2-C3-O4 11°; C2-C3-C5-C6 179° | 3.01
4: H8-N1-C2-C3 -27°; N1-C2-C3-O4 13°; C2-C3-C5-C6 1° | 5.45
5: H8-N1-C2-C3 -166°; N1-C2-C3-O4 -140°; C2-C3-C5-C6 178° | 6.61